**Reaction thermochemistry, computed (gas phase, 298.15 K, machine-learned potential, ±3 kJ/mol)**

reaction: type; reaction enthalpy (kJ/mol)
NC(=O)C1CC(N)C(=O)O1 + O (water) -> N (ammonia) + NC1CC(C(=O)O)OC1=O: hydrolysis of the C(=O)-N bond; 20.9
NC(=O)C1CC(N)C(=O)O1 + ClCl (chlorine) -> NC(=O)C1CC(N)(Cl)C(=O)O1 + Cl (hydrogen chloride): chlorination of a saturated carbon; -138.5
NC(=O)C1CC(N)C(=O)O1 + C (methane) -> CC1CC(N)C(=O)O1 + NC=O (formamide): exchange of groups with methane; 28.4
NC(=O)C1CC(N)C(=O)O1 + ClCl (chlorine) -> NC(=O)C1OC(=O)C(N)C1Cl + Cl (hydrogen chloride): chlorination of a saturated carbon; -117.3
NC(=O)C1CC(N)OC1=O + O (water) -> N (ammonia) + NC1CC(C(=O)O)C(=O)O1: hydrolysis of the C(=O)-N bond; 18.7
NC(=O)C1CC(N)OC1=O + C (methane) -> CC1CC(N)OC1=O + NC=O (formamide): exchange of groups with methane; 42.5
NC(=O)C1CC(N)OC1=O + ClCl (chlorine) -> NC(=O)C1(Cl)CC(N)OC1=O + Cl (hydrogen chloride): chlorination of a saturated carbon; -102.9
NC(=O)C1CC(N)OC1=O + ClCl (chlorine) -> NC(=O)C1C(=O)OC(N)C1Cl + Cl (hydrogen chloride): chlorination of a saturated carbon; -113.9
NC(=O)C1CC(O)C(=O)O1 + ClCl (chlorine) -> NC(=O)C1CC(O)(Cl)C(=O)O1 + Cl (hydrogen chloride): chlorination of a saturated carbon; -133.6
NC(=O)C1CC(O)C(=O)O1 + C (methane) -> CC1CC(O)C(=O)O1 + NC=O (formamide): exchange of groups with methane; 26.4
NC(=O)C1CC(O)C(=O)O1 -> NC(=O)C1C=CC(=O)O1 + O (water): loss of water; 23.5
NC(=O)C1CC(O)C(=O)O1 + O (water) -> N (ammonia) + O=C1OC(C(=O)O)CC1O: hydrolysis of the C(=O)-N bond; 20.6
NC(=O)C1CC(O)C(=O)O1 + ClCl (chlorine) -> NC(=O)C1OC(=O)C(O)C1Cl + Cl (hydrogen chloride): chlorination of a saturated carbon; -109.7
NC(=O)C1CC(O)C(=O)O1 -> NC(=O)C1CC(=O)C(=O)O1 + [H][H] (hydrogen): loss of hydrogen from the alcohol; 98.7
NC(=O)C1CC(S)C(=O)O1 + C (methane) -> CC1CC(S)C(=O)O1 + NC=O (formamide): exchange of groups with methane; 28.1
NC(=O)C1CC(S)C(=O)O1 + O (water) -> N (ammonia) + O=C1OC(C(=O)O)CC1S: hydrolysis of the C(=O)-N bond; 22.7
NC(=O)C1CC(S)C(=O)O1 + ClCl (chlorine) -> NC(=O)C1CC(S)(Cl)C(=O)O1 + Cl (hydrogen chloride): chlorination of a saturated carbon; -110.4
NC(=O)C1CC(S)C(=O)O1 + ClCl (chlorine) -> NC(=O)C1(Cl)CC(S)C(=O)O1 + Cl (hydrogen chloride): chlorination of a saturated carbon; -117.8
NC(=O)C1CC(S)OC1=O + ClCl (chlorine) -> NC(=O)C1C(=O)OC(S)C1Cl + Cl (hydrogen chloride): chlorination of a saturated carbon; -111.1
NC(=O)C1CC(S)OC1=O + O (water) -> N (ammonia) + O=C(O)C1CC(S)OC1=O: hydrolysis of the C(=O)-N bond; 19.7
NC(=O)C1CC(S)OC1=O + C (methane) -> CC1CC(S)OC1=O + NC=O (formamide): exchange of groups with methane; 39.5
NC(=O)C1CC(S)OC1=O + ClCl (chlorine) -> NC(=O)C1CC(S)(Cl)OC1=O + Cl (hydrogen chloride): chlorination of a saturated carbon; -116.1
NC(=O)C1CC([N+](=O)[O-])C(=O)O1 + C (methane) -> CC1CC([N+](=O)[O-])C(=O)O1 + NC=O (formamide): exchange of groups with methane; 25.2
NC(=O)C1CC([N+](=O)[O-])C(=O)O1 + 3 [H][H] (hydrogen) -> NC(=O)C1CC(N)C(=O)O1 + 2 O (water): reduction of the nitro group with hydrogen; -461.6
NC(=O)C1CC([N+](=O)[O-])C(=O)O1 + ClCl (chlorine) -> NC(=O)C1(Cl)CC([N+](=O)[O-])C(=O)O1 + Cl (hydrogen chloride): chlorination of a saturated carbon; -115.5
NC(=O)C1CC([N+](=O)[O-])C(=O)O1 + ClCl (chlorine) -> NC(=O)C1OC(=O)C([N+](=O)[O-])C1Cl + Cl (hydrogen chloride): chlorination of a saturated carbon; -105.1
NC(=O)C1CC([N+](=O)[O-])C(=O)O1 + O (water) -> N (ammonia) + O=C(O)C1CC([N+](=O)[O-])C(=O)O1: hydrolysis of the C(=O)-N bond; 21.6
NC(=O)C1CC(c2ccccc2)C(=O)O1 + ClCl (chlorine) -> NC(=O)C1(Cl)CC(c2ccccc2)C(=O)O1 + Cl (hydrogen chloride): chlorination of a saturated carbon; -121.1
NC(=O)C1CC(c2ccccc2)C(=O)O1 + ClCl (chlorine) -> NC(=O)C1OC(=O)C(c2ccccc2)C1Cl + Cl (hydrogen chloride): chlorination of a saturated carbon; -114.5
NC(=O)C1CC(c2ccccc2)C(=O)O1 + O[N+](=O)[O-] (nitric acid) -> NC(=O)C1CC(c2ccccc2[N+](=O)[O-])C(=O)O1 + O (water): nitration of the aromatic ring with nitric acid; -118.9
NC(=O)C1CC(c2ccccc2)C(=O)O1 + C (methane) -> CC1CC(c2ccccc2)C(=O)O1 + NC=O (formamide): exchange of groups with methane; 30.7
NC(=O)C1CC(c2ccccc2)C(=O)O1 + ClCl (chlorine) -> NC(=O)C1CC(c2cccc(Cl)c2)C(=O)O1 + Cl (hydrogen chloride): chlorination of the aromatic ring; -120.6
NC(=O)C1CC(c2ccccc2)C(=O)O1 + O (water) -> N (ammonia) + O=C(O)C1CC(c2ccccc2)C(=O)O1: hydrolysis of the C(=O)-N bond; 22.0
NC(=O)C1CC(c2ccccc2)C(=O)O1 + O[N+](=O)[O-] (nitric acid) -> NC(=O)C1CC(c2cccc([N+](=O)[O-])c2)C(=O)O1 + O (water): nitration of the aromatic ring with nitric acid; -124.1
NC(=O)C1CC(c2ccccc2)C(=O)O1 + ClCl (chlorine) -> NC(=O)C1CC(c2ccc(Cl)cc2)C(=O)O1 + Cl (hydrogen chloride): chlorination of the aromatic ring; -122.0
NC1CC(Br)C(=O)O1 + ClCl (chlorine) -> NC1OC(=O)C(Br)C1Cl + Cl (hydrogen chloride): chlorination of a saturated carbon; -115.3
NC1CC(Br)C(=O)O1 + Cl (hydrogen chloride) -> NC1CC(Cl)C(=O)O1 + Br (hydrogen bromide): exchange of bromine for chlorine; 10.6
NC1CC(Br)C(=O)O1 + ClCl (chlorine) -> NC1CC(Cl)(Br)C(=O)O1 + Cl (hydrogen chloride): chlorination of a saturated carbon; -99.7
NC1CC(Br)C(=O)O1 -> NC1C=CC(=O)O1 + Br (hydrogen bromide): loss of hydrogen bromide; 49.2
NC1CC(Br)C(=O)O1 + N (ammonia) -> NC1CC(N)C(=O)O1 + Br (hydrogen bromide): exchange of bromine for amino; 5.3
NC1CC(Br)OC1=O + Cl (hydrogen chloride) -> NC1CC(Cl)OC1=O + Br (hydrogen bromide): exchange of bromine for chlorine; 4.9
NC1CC(Br)OC1=O + ClCl (chlorine) -> NC1CC(Cl)(Br)OC1=O + Cl (hydrogen chloride): chlorination of a saturated carbon; -107.2
NC1CC(Br)OC1=O -> NC1C=COC1=O + Br (hydrogen bromide): loss of hydrogen bromide; 74.2
NC1CC(Br)OC1=O + N (ammonia) -> NC1CC(N)C(=O)O1 + Br (hydrogen bromide): exchange of bromine for amino; -13.0
NC1CC(Br)OC1=O + ClCl (chlorine) -> NC1(Cl)CC(Br)OC1=O + Cl (hydrogen chloride): chlorination of a saturated carbon; -128.4
NC1CC(C(=O)O)C(=O)O1 + C (methane) -> CC1CC(N)OC1=O + O=CO (formic acid): exchange of groups with methane; 30.7
NC1CC(C(=O)O)C(=O)O1 -> NC1CCC(=O)O1 + O=C=O (carbon dioxide): loss of carbon dioxide; -29.3
NC1CC(C(=O)O)C(=O)O1 + ClCl (chlorine) -> NC1(Cl)CC(C(=O)O)C(=O)O1 + Cl (hydrogen chloride): chlorination of a saturated carbon; -123.8
NC1CC(C(=O)O)C(=O)O1 + CO (methanol) -> COC(=O)C1CC(N)OC1=O + O (water): esterification with methanol; -20.8
NC1CC(C(=O)O)C(=O)O1 + ClCl (chlorine) -> NC1OC(=O)C(C(=O)O)C1Cl + Cl (hydrogen chloride): chlorination of a saturated carbon; -109.4
NC1CC(C(=O)O)C(=O)O1 + CN (methylamine) -> CNC(=O)C1CC(N)OC1=O + O (water): condensation of the acid with methylamine; -41.5
NC1CC(C(F)(F)F)C(=O)O1 + ClCl (chlorine) -> NC1CC(Cl)(C(F)(F)F)C(=O)O1 + Cl (hydrogen chloride): chlorination of a saturated carbon; -99.4
NC1CC(C(F)(F)F)C(=O)O1 + ClCl (chlorine) -> NC1OC(=O)C(C(F)(F)F)C1Cl + Cl (hydrogen chloride): chlorination of a saturated carbon; -109.5
NC1CC(C(F)(F)F)C(=O)O1 + C (methane) -> CC1CC(N)OC1=O + FC(F)F (fluoroform): exchange of groups with methane; 17.2
NC1CC(C(F)(F)F)OC1=O + ClCl (chlorine) -> NC1CC(Cl)(C(F)(F)F)OC1=O + Cl (hydrogen chloride): chlorination of a saturated carbon; -114.9
NC1CC(C(F)(F)F)OC1=O + ClCl (chlorine) -> NC1(Cl)CC(C(F)(F)F)OC1=O + Cl (hydrogen chloride): chlorination of a saturated carbon; -135.6
NC1CC(C(F)(F)F)OC1=O + C (methane) -> CC1CC(N)C(=O)O1 + FC(F)F (fluoroform): exchange of groups with methane; 13.0